Computed reaction enthalpies from bond strengths (isolated molecules, 298.15 K, bond dissociation enthalpies in kJ/mol, from a machine-learned potential, ±2 kJ/mol):

C=CCC(=O)C=CCC1CC1 + Br → C=CCC(=O)C=CCBr + C1CC1
Broken: C-C in C=CCC(=O)C=CCC1CC1 340.0, Br-H in Br 364.7
Formed: C-Br in C=CCC(=O)C=CCBr 219.1, C-H in C1CC1 454.7
ΔH = 704.7 - 673.8 = 30.9 kJ/mol

C=CCC(=O)C=CCC=O + OO → O=CCO + C=CCC(=O)C=CO
Broken: C-C in C=CCC(=O)C=CCC=O 391.2, O-O in OO 209.5
Formed: C-O in O=CCO 369.5, C-O in C=CCC(=O)C=CO 498.9
ΔH = 600.7 - 868.4 = -267.7 kJ/mol

C=CCC(=O)C=CCCC + N → C=CCC(=O)C=CCCN + C
Broken: C-C in C=CCC(=O)C=CCCC 376.6, N-H in N 448.6
Formed: C-N in C=CCC(=O)C=CCCN 361.6, C-H in C 438.0
ΔH = 825.2 - 799.6 = 25.6 kJ/mol

C=CCC(=O)C=CCCl + F → O=C(C=CCCl)CF + C=C
Broken: C-C in C=CCC(=O)C=CCCl 390.2, F-H in F 570.3
Formed: C-F in O=C(C=CCCl)CF 431.9, C-H in C=C 462.1
ΔH = 960.5 - 894.0 = 66.5 kJ/mol